## Enthalpies of isomers, calculated (isolated molecules, 298.15 K, ±0.01 eV)

### C9H18BFN2O4

isomer: enthalpy above the lowest of these (eV)
- COC(=O)[C@@H]1C[C@H](N(C)C)[C@H](F)N(B(O)O)C1: 0.000
- COC(=O)[C@@H]1C[C@@H](N(C)C)[C@H](F)N(B(O)O)C1: 0.060
- COC(=O)[C@@H]1C[C@H](N(C)C)[C@@H](F)N(B(O)O)C1: 0.175

### C5H10F2N2

- C/N=C(/CN)CC(F)F: 0.000
- C/N=C(\CN)CC(F)F: 0.056